# Calculated bond dissociation enthalpies (isolated molecules, 298.15 K, some bonds left out, from a machine-learned potential, ±0.02 eV)

## C#CCC1COCO1

bond	radicals formed	bond dissociation enthalpy (eV)
C-C	[C]#C + [CH2]C1COCO1	5.486
C-C	C#C[CH2] + [CH]1COCO1	3.330
C-H	[C]#CCC1COCO1 + hydrogen atom, [H]	5.778
C-H	C#C[CH]C1COCO1 + hydrogen atom, [H]	3.940
C-H	C#CC[C]1COCO1 + hydrogen atom, [H]	4.171
C-H	C#CCC1[CH]OCO1 + hydrogen atom, [H]	4.155
C-H	C#CCC1CO[CH]O1 + hydrogen atom, [H]	4.069

## CC(=O)NCCO[N+](=O)[O-]

bond	radicals formed	bond dissociation enthalpy (eV)
C-C	methyl radical, [CH3] + O=[C]NCCO[N+](=O)[O-]	3.885
C-N	acetyl radical, C[C]=O + [NH]CCO[N+](=O)[O-]	4.227
C-N	CC([NH])=O + [CH2]CO[N+](=O)[O-]	4.199
C-C	[CH2]NC(C)=O + [CH2]O[N+](=O)[O-]	3.663
C-O	[CH2]CNC(C)=O + [O][N+](=O)[O-]	3.652
C-H	[CH2]C(=O)NCCO[N+](=O)[O-] + hydrogen atom, [H]	4.274
N-H	CC(=O)[N]CCO[N+](=O)[O-] + hydrogen atom, [H]	4.720
C-H	CC(=O)N[CH]CO[N+](=O)[O-] + hydrogen atom, [H]	3.991
N-O	CC(=O)NCC[O] + O=[N+][O-]	1.771

## FC(F)(F)OC1OC1C1CCC1

bond	radicals formed	bond dissociation enthalpy (eV)
C-F	fluorine atom, [F] + F[C](F)OC1OC1C1CCC1	5.558
C-O	[O]C(F)(F)F + [CH]1OC1C1CCC1	4.612
C-C	FC(F)(F)OC1[CH]O1 + [CH]1CCC1	4.279
C-H	FC(F)(F)O[C]1OC1C1CCC1 + hydrogen atom, [H]	4.554
C-H	FC(F)(F)OC1O[C]1C1CCC1 + hydrogen atom, [H]	4.439
C-H	FC(F)(F)OC1OC1[C]1CCC1 + hydrogen atom, [H]	4.200
C-H	FC(F)(F)OC1OC1C1[CH]CC1 + hydrogen atom, [H]	4.384
C-H	FC(F)(F)OC1OC1C1C[CH]C1 + hydrogen atom, [H]	4.361

## O=C(Nc1cccc(CO)c1)C1CCC1COc1ccccn1

bond	radicals formed	bond dissociation enthalpy (eV)
C-N	O=[C]C1CCC1COc1ccccn1 + [NH]c1cccc(CO)c1	3.832
C-N	[NH]C(=O)C1CCC1COc1ccccn1 + OCc1c[c]ccc1	4.986
C-C	O=C(Nc1c[c]ccc1)C1CCC1COc1ccccn1 + [CH2]O	4.446
C-O	[CH2]c1cccc(NC(=O)C2CCC2COc2ccccn2)c1 + hydroxyl radical, [OH]	3.678
C-C	O=[C]Nc1cccc(CO)c1 + [CH]1CCC1COc1ccccn1	4.101
C-C	O=C(Nc1cccc(CO)c1)C1[CH]CC1 + [CH2]Oc1ccccn1	4.138
C-O	[CH2]C1CCC1C(=O)Nc1cccc(CO)c1 + [O]c1ccccn1	3.445
C-O	[O]CC1CCC1C(=O)Nc1cccc(CO)c1 + [c]1ccccn1	4.737
N-H	O=C([N]c1cccc(CO)c1)C1CCC1COc1ccccn1 + hydrogen atom, [H]	4.245
C-H	O=C(Nc1[c]ccc(CO)c1)C1CCC1COc1ccccn1 + hydrogen atom, [H]	5.003
C-H	O=C(Nc1c[c]cc(CO)c1)C1CCC1COc1ccccn1 + hydrogen atom, [H]	4.954
C-H	O=C(Nc1cc[c]c(CO)c1)C1CCC1COc1ccccn1 + hydrogen atom, [H]	4.993
C-H	O=C(Nc1cccc([CH]O)c1)C1CCC1COc1ccccn1 + hydrogen atom, [H]	3.843
O-H	[O]Cc1cccc(NC(=O)C2CCC2COc2ccccn2)c1 + hydrogen atom, [H]	4.746
C-H	O=C(Nc1[c]c(CO)ccc1)C1CCC1COc1ccccn1 + hydrogen atom, [H]	4.996
C-H	O=C(Nc1cccc(CO)c1)[C]1CCC1COc1ccccn1 + hydrogen atom, [H]	4.099
C-H	O=C(Nc1cccc(CO)c1)C1[CH]CC1COc1ccccn1 + hydrogen atom, [H]	4.429
C-H	O=C(Nc1cccc(CO)c1)C1C[CH]C1COc1ccccn1 + hydrogen atom, [H]	4.390
C-H	O=C(Nc1cccc(CO)c1)C1CC[C]1COc1ccccn1 + hydrogen atom, [H]	4.364
C-H	O=C(Nc1cccc(CO)c1)C1CCC1[CH]Oc1ccccn1 + hydrogen atom, [H]	4.215
C-H	O=C(Nc1cccc(CO)c1)C1CCC1COc1[c]cccn1 + hydrogen atom, [H]	4.964
C-H	O=C(Nc1cccc(CO)c1)C1CCC1COc1c[c]ccn1 + hydrogen atom, [H]	4.877
C-H	O=C(Nc1cccc(CO)c1)C1CCC1COc1cc[c]cn1 + hydrogen atom, [H]	4.986
C-H	O=C(Nc1cccc(CO)c1)C1CCC1COc1ccc[c]n1 + hydrogen atom, [H]	4.724

## C=Cc1cccnc1S(C)=O

bond	radicals formed	bond dissociation enthalpy (eV)
C-C	vinyl radical, [CH]=C + CS(=O)c1[c]cccn1	5.028
C-S	C=Cc1[c]nccc1 + C[S]=O	2.499
C-S	C=Cc1cccnc1[S]=O + methyl radical, [CH3]	2.239
C-H	[CH]=Cc1cccnc1S(C)=O + hydrogen atom, [H]	4.785
C-H	C=[C]c1cccnc1S(C)=O + hydrogen atom, [H]	4.499
C-H	C=Cc1[c]ccnc1S(C)=O + hydrogen atom, [H]	4.835
C-H	C=Cc1c[c]cnc1S(C)=O + hydrogen atom, [H]	4.920
C-H	C=Cc1cc[c]nc1S(C)=O + hydrogen atom, [H]	4.703
C-H	[CH2]S(=O)c1ncccc1C=C + hydrogen atom, [H]	4.431

## NC(=O)CNC(=O)OCCc1ccccc1

bond	radicals formed	bond dissociation enthalpy (eV)
C-N	amino radical, [NH2] + O=[C]CNC(=O)OCCc1ccccc1	4.344
C-C	N[C]=O + [CH2]NC(=O)OCCc1ccccc1	3.565
C-N	[CH2]C(N)=O + [NH]C(=O)OCCc1ccccc1	4.074
C-N	[NH]CC(N)=O + O=[C]OCCc1ccccc1	4.371
C-O	NC(=O)CN[C]=O + [O]CCc1ccccc1	4.356
C-O	NC(=O)CNC([O])=O + [CH2]Cc1ccccc1	3.961
C-C	[CH2]OC(=O)NCC(N)=O + benzyl radical, [CH2]c1ccccc1	3.396
C-C	[CH2]COC(=O)NCC(N)=O + phenyl radical, [c]1ccccc1	4.519
N-H	[NH]C(=O)CNC(=O)OCCc1ccccc1 + hydrogen atom, [H]	4.892
C-H	NC(=O)[CH]NC(=O)OCCc1ccccc1 + hydrogen atom, [H]	3.960
N-H	NC(=O)C[N]C(=O)OCCc1ccccc1 + hydrogen atom, [H]	4.684
C-H	NC(=O)CNC(=O)O[CH]Cc1ccccc1 + hydrogen atom, [H]	4.306
C-H	NC(=O)CNC(=O)OC[CH]c1ccccc1 + hydrogen atom, [H]	3.904
C-H	NC(=O)CNC(=O)OCCc1[c]cccc1 + hydrogen atom, [H]	4.830
C-H	NC(=O)CNC(=O)OCCc1c[c]ccc1 + hydrogen atom, [H]	4.884
C-H	NC(=O)CNC(=O)OCCc1cc[c]cc1 + hydrogen atom, [H]	4.899

## CN(C)C1=CC1C(C)(C)C

bond	radicals formed	bond dissociation enthalpy (eV)
C-N	methyl radical, [CH3] + C[N]C1=CC1C(C)(C)C	3.002
C-N	C[N]C + CC(C)(C)C1[C]=C1	4.136
C-C	CN(C)C1=C[CH]1 + tert-butyl radical, C[C](C)C	3.586
C-C	C[C](C)C1C=C1N(C)C + methyl radical, [CH3]	3.675
C-H	[CH2]N(C)C1=CC1C(C)(C)C + hydrogen atom, [H]	3.981
C-H	CN(C)C1=[C]C1C(C)(C)C + hydrogen atom, [H]	4.774
C-H	CN(C)C1=C[C]1C(C)(C)C + hydrogen atom, [H]	4.084
C-H	[CH2]C(C)(C)C1C=C1N(C)C + hydrogen atom, [H]	4.442

## C=NC(=O)CN

bond	radicals formed	bond dissociation enthalpy (eV)
C-N	C=[N] + NC[C]=O	3.155
C-C	C=N[C]=O + [CH2]N	2.732
C-N	[CH2]C(=O)N=C + amino radical, [NH2]	3.488
C-H	[CH]=NC(=O)CN + hydrogen atom, [H]	4.210
C-H	C=NC(=O)[CH]N + hydrogen atom, [H]	3.241
N-H	C=NC(=O)C[NH] + hydrogen atom, [H]	4.332